# Computed reaction thermochemistry (gas phase, 298.15 K, ±2 to 6 kJ/mol)

reaction,type,heat of reaction (kJ/mol)
COc1cocc1C(F)(F)F + C -> COc1cocc1C + FC(F)F,exchange of groups with methane,14.9
CON(c1c(N)cc(CSc2ccoc2)nc1O)C(F)(F)C(F)F + O[N+](=O)[O-] -> CON(c1c(N)cc(CSc2ccoc2[N+](=O)[O-])nc1O)C(F)(F)C(F)F + O,nitration of the aromatic ring with nitric acid,-108.2
CCCC(C)OO -> CCCC(C)=O + O,loss of water from the hydroperoxide,-260.8
CC(=O)NC1CCC2CCCC2C1 + ClCl -> CC(=O)NC1CCC2CCC(Cl)C2C1 + Cl,chlorination of a saturated carbon,-132.8
CC(=O)Oc1ccc2ccc(S)cc2n1 + O[N+](=O)[O-] -> CC(=O)Oc1ccc2c([N+](=O)[O-])cc(S)cc2n1 + O,nitration of the aromatic ring with nitric acid,-107.5
O=C(O)C1C=CC1 -> C1=CCC1 + O=C=O,loss of carbon dioxide,-24.3